Bonds broken and formed (computed, gas phase, 298.15 K, bond dissociation enthalpies in kJ/mol, ±2 kJ/mol):

CSCC(CN)[N+](=O)[O-] + [H][H] (hydrogen) → CN (methylamine) + CSCC[N+](=O)[O-]
Broken: C-C in CSCC(CN)[N+](=O)[O-] 333.0, H-H in [H][H] (hydrogen) 435.4
Formed: C-H in CN (methylamine) 387.8, C-H in CSCC[N+](=O)[O-] 397.1
ΔH = 768.4 - 784.9 = -16.5 kJ/mol

CSCC(CN)c1ccc(Cl)cc1 + Cl (hydrogen chloride) → NCC(Cl)c1ccc(Cl)cc1 + CSC (dimethyl sulfide)
Broken: C-C in CSCC(CN)c1ccc(Cl)cc1 296.3, Cl-H in Cl (hydrogen chloride) 431.1
Formed: C-Cl in NCC(Cl)c1ccc(Cl)cc1 311.1, C-H in CSC (dimethyl sulfide) 391.1
ΔH = 727.4 - 702.2 = 25.2 kJ/mol

Cc1ccc(C(C)CN)cc1 + O (water) → NCO + CCc1ccc(C)cc1
Broken: C-C in Cc1ccc(C(C)CN)cc1 292.5, O-H in O (water) 496.4
Formed: C-O in NCO 386.6, C-H in CCc1ccc(C)cc1 365.1
ΔH = 788.9 - 751.7 = 37.2 kJ/mol

Cc1ccc(CC(N)CN)cc1 + ClCl (chlorine) → Cl (hydrogen chloride) + Cc1ccc(CC(N)CN)c(Cl)c1
Broken: H-C in Cc1ccc(CC(N)CN)cc1 470.1, Cl-Cl in ClCl (chlorine) 242.0
Formed: H-Cl in Cl (hydrogen chloride) 431.1, C-Cl in Cc1ccc(CC(N)CN)c(Cl)c1 409.0
ΔH = 712.1 - 840.1 = -128.0 kJ/mol

N#Cc1ccc(CC(CN)c2ccncc2)cc1 + [H][H] (hydrogen) → N#Cc1ccc(CCCN)cc1 + c1ccncc1 (pyridine)
Broken: C-C in N#Cc1ccc(CC(CN)c2ccncc2)cc1 426.7, H-H in [H][H] (hydrogen) 435.4
Formed: C-H in N#Cc1ccc(CCCN)cc1 416.2, C-H in c1ccncc1 (pyridine) 468.2
ΔH = 862.1 - 884.4 = -22.3 kJ/mol